Calculated forces (±0.009 eV/Å), one bond to hydrogen stretched or pressed. Atoms in the order of the SMILES, hydrogens last

molecule,bond,relaxed length (Å),length (Å),"force on H, away from its neighbour (eV/Å)",energy above the relaxed shape (eV)
C=CO[C@H](/C=C/c1ccc(C#N)cc1)[S@@](C)=O,C16–H28,1.09,1.19,-2.70,0.16